Heats of reaction, calculated (gas phase, 298.15 K, ±0.03 eV)

reaction: heat of reaction (eV) | ΔG (eV)
CN(C)CC(=O)C=CCC(=O)O + chlorine, ClCl ⇌ CN(C)C(Cl)C(=O)C=CCC(=O)O + hydrogen chloride, Cl: -1.377 | -1.407
CN(C)CC(=O)C=CCC(=O)O + hydrogen cyanide, C#N ⇌ CN(C)CC(O)(C#N)C=CCC(=O)O: -0.439 | 0.013
CN(C)CC(=O)C=CCC(=O)O + hydroxylamine, NO ⇌ CN(C)CC(C=CCC(=O)O)=NO + water, O: -0.510 | -0.489
CN(C)CC(=O)C=CCC(=O)O + hydrogen chloride, Cl ⇌ CN(C)CC(=O)CC(Cl)CC(=O)O: -0.628 | -0.195
CN(C)CC(=O)C=CCC(=O)O + methylamine, CN ⇌ CNC(=O)CC=CC(=O)CN(C)C + water, O: -0.377 | -0.367
CN(C)CC(=O)C=CCC(=O)O ⇌ CC=CC(=O)CN(C)C + carbon dioxide, O=C=O: -0.356 | -0.891
CN(C)CC(=O)C=CCC(=O)O + water, O ⇌ CN(C)CC(=O)C(O)CCC(=O)O: -0.487 | -0.022
CN(C)CC(=O)C=CCC(=O)O + methanol, CO ⇌ COC(O)(C=CCC(=O)O)CN(C)C: -0.417 | 0.107
CN(C)CC(=O)C=CCC1CC1 + chlorine, ClCl ⇌ CN(C)CC(=O)C=CC(Cl)C1CC1 + hydrogen chloride, Cl: -1.281 | -1.235
CN(C)CC(=O)C=CCC1CC1 + methylamine, CN ⇌ CN=C(C=CCC1CC1)CN(C)C + water, O: -0.032 | 0.024
CN(C)CC(=O)C=CCC1CC1 + hydrogen bromide, Br ⇌ CN(C)CC(=O)C(Br)CCC1CC1: -0.610 | -0.133
CN(C)CC(=O)C=CCC1CC1 + hydrogen chloride, Cl ⇌ CN(C)CC(=O)C(Cl)CCC1CC1: -0.498 | -0.017
CN(C)CC(=O)C=CCC1CC1 + hydrogen, [H][H] ⇌ CN(C)CC(=O)CCCC1CC1: -1.173 | -0.785
CN(C)CC(=O)C=CCC1CC1 + water, O ⇌ CN(C)CC(=O)C(O)CCC1CC1: -0.446 | 0.063
CN(C)CC(=O)C=CCC1CC1 + 1,3-butadiene, C=CC=C ⇌ CN(C)CC(=O)C1CC=CCC1CC1CC1: -1.621 | -0.943
CN(C)CC(=O)C=CCC1CC1 + water, O ⇌ CN(C)CC(=O)CC(O)CC1CC1: -0.492 | 0.017
CN(C)CC(=O)C=CCC=O + hydrogen bromide, Br ⇌ CN(C)CC(=O)C(Br)CCC=O: -0.732 | -0.239
CN(C)CC(=O)C=CCC=O + hydrogen, [H][H] ⇌ CN(C)CC(O)C=CCC=O: -0.648 | -0.281
CN(C)CC(=O)C=CCC=O + water, O ⇌ CN(C)CC(=O)C=CCC(O)O: -0.367 | 0.162
CN(C)CC(=O)C=CCC=O + methylamine, CN ⇌ CN=CCC=CC(=O)CN(C)C + water, O: -0.226 | -0.170
CN(C)CC(=O)C=CCC=O + hydrogen chloride, Cl ⇌ CN(C)CC(=O)C(Cl)CCC=O: -0.558 | -0.077
CN(C)CC(=O)C=CCC=O + hydrogen, [H][H] ⇌ CN(C)CC(=O)C=CCCO: -0.789 | -0.346
CN(C)CC(=O)C=CCC=O + methane, C ⇌ formaldehyde, C=O + CCC=CC(=O)CN(C)C: 0.403 | 0.346
CN(C)CC(=O)C=CCC=O + hydrogen cyanide, C#N ⇌ CN(C)CC(=O)C=CCC(O)C#N: -0.703 | -0.160